Proton affinities, calculated (gas phase, 298.15 K, ±2 kJ/mol)

CP(C)(=O)CC=O:

ion formed: atom, proton affinity (kJ/mol)
- CP(C)(=[OH+])CC=O: O, 921.4

CN(C)CNC(=O)C(N)C(C)(C)C:

- C[NH+](C)CNC(=O)C(N)C(C)(C)C: N, 969.3
- CN(C)CNC(=[OH+])C(N)C(C)(C)C: O, 968.2
- CN(C)CNC(=O)C([NH3+])C(C)(C)C: N, 950.2

O=P(O)(O)Oc1cccc(Oc2ccccc2)c1:

- OP(O)(=[OH+])Oc1cccc(Oc2ccccc2)c1: O, 863.3
- O=P(O)(O)Oc1cccc([OH+]c2ccccc2)c1: O, 787.2
- O=P(O)(O)[OH+]c1cccc(Oc2ccccc2)c1: O, 746.5
- O=P(O)([OH2+])Oc1cccc(Oc2ccccc2)c1: O, 719.0

C[Si](C)(C)C=[O+][O-]:

- C[Si](C)(C)C=[OH+2][O-]: O, 627.9